# Geometry and vibrations (computed, gas phase, Å, at the energy minimum)

## CC(C)[C@@H]1CC[C@](CCC2CC2)(CC(=O)[C@@H]2CCCSC2)C1, C20H34OS

56
CC(C)[C@@H]1CC[C@](CCC2CC2)(CC(=O)[C@@H]2CCCSC2)C1
C -3.722 4.137 1.260
C -2.326 3.709 0.823
C -1.803 4.649 -0.257
C -2.309 2.259 0.348
C -2.770 1.228 1.376
C -2.339 -0.092 0.745
C -0.960 0.192 0.093
C -0.860 -0.470 -1.287
C -0.945 -1.992 -1.283
C -0.847 -2.565 -2.672
C -0.275 -3.940 -2.865
C 0.515 -2.726 -3.283
C 0.133 -0.314 1.039
C 1.562 -0.011 0.645
O 1.843 0.627 -0.347
C 2.665 -0.474 1.601
C 4.046 -0.383 0.953
C 4.254 -1.386 -0.179
C 4.073 -2.828 0.271
S 2.413 -3.147 0.917
C 2.423 -1.863 2.189
C -0.916 1.740 -0.033
H -4.090 3.536 2.090
H -4.427 4.034 0.432
H -3.728 5.181 1.574
H -1.657 3.774 1.690
H -0.780 4.410 -0.542
H -1.826 5.684 0.084
H -2.426 4.580 -1.152
H -2.970 2.181 -0.527
H -2.239 1.398 2.319
H -3.838 1.263 1.588
H -3.056 -0.362 -0.034
H -2.305 -0.921 1.453
H -1.673 -0.069 -1.903
H 0.073 -0.169 -1.764
H -1.875 -2.323 -0.809
H -0.124 -2.410 -0.694
H -1.640 -2.279 -3.351
H 0.053 -4.464 -1.979
H -0.689 -4.566 -3.640
H 1.360 -2.448 -2.668
H 0.635 -2.537 -4.338
H -0.020 0.111 2.040
H 0.044 -1.395 1.165
H 2.627 0.241 2.434
H 4.796 -0.556 1.730
H 4.196 0.626 0.572
H 3.561 -1.170 -0.992
H 5.266 -1.269 -0.574
H 4.205 -3.521 -0.559
H 4.798 -3.089 1.046
H 3.207 -2.094 2.912
H 1.470 -1.931 2.708
H -0.186 2.156 0.667
H -0.600 2.046 -1.028

Harmonic vibrations (cm^-1): 17, 19, 23, 46, 54, 58, 73, 93, 117, 124, 138, 148, 176, 188, 216, 230, 241, 251, 259, 282, 316, 324, 352, 359, 368, 378, 395, 400, 408, 418, 456, 486, 501, 506, 554, 578, 630, 671, 690, 747, 757, 777, 789, 816, 825, 833, 838, 845, 851, 859, 874, 898, 906, 920, 929, 941, 952, 961, 971, 979, 988, 989, 1008, 1032, 1036, 1049, 1054, 1064, 1073, 1078, 1080, 1096, 1103, 1106, 1122, 1138, 1143, 1148, 1170, 1180, 1193, 1202, 1204, 1219, 1226, 1232, 1249, 1262, 1266, 1269, 1289, 1300, 1302, 1306, 1310, 1315, 1337, 1342, 1346, 1348, 1354, 1360, 1365, 1384, 1387, 1389, 1400, 1403, 1404, 1420, 1429, 1451, 1470, 1471, 1475, 1485, 1488, 1489, 1494, 1494, 1496, 1500, 1505, 1508, 1511, 1517, 1519, 1758, 2978, 2986, 2997, 3000, 3008, 3010, 3018, 3024, 3025, 3026, 3028, 3030, 3033, 3040, 3046, 3060, 3074, 3080, 3094, 3095, 3095, 3096, 3100, 3103, 3107, 3110, 3115, 3116, 3117, 3134, 3140, 3148, 3222, 3236
Zero-point energy: 1330.3 kJ/mol
Entropy at 298.15 K (vibrations below 60 cm^-1 counted as 60): 674.3 J/(mol K)
Rotational constants (GHz): 0.357, 0.153, 0.126

## CC(C)[C@@H]1CC[C@@H](CC[C@@H]2CC[C@@H](F)C[C@@H]2OC(F)(F)F)CS1, C17H28F4OS

51
CC(C)[C@@H]1CC[C@@H](CC[C@@H]2CC[C@@H](F)C[C@@H]2OC(F)(F)F)CS1
C -1.835 -3.283 -4.929
C -1.739 -1.762 -4.877
C -0.717 -1.256 -5.890
C -1.488 -1.262 -3.449
C -1.627 0.248 -3.305
C -1.543 0.716 -1.856
C -0.217 0.388 -1.175
C -0.211 0.936 0.253
C 1.147 0.855 0.941
C 1.191 1.522 2.312
C 2.623 1.651 2.832
C 2.675 2.359 4.183
C 1.812 1.629 5.185
F 1.803 2.333 6.388
C 0.382 1.494 4.703
C 0.325 0.810 3.347
O 0.847 -0.544 3.484
C -0.058 -1.519 3.541
F -0.950 -1.350 4.527
F -0.772 -1.629 2.408
F 0.569 -2.665 3.740
C 0.035 -1.116 -1.188
S 0.141 -1.809 -2.852
H -2.568 -3.657 -4.213
H -2.131 -3.613 -5.924
H -0.874 -3.741 -4.693
H -2.718 -1.354 -5.153
H -0.988 -1.596 -6.890
H 0.277 -1.640 -5.663
H -0.662 -0.169 -5.910
H -2.230 -1.739 -2.799
H -2.592 0.548 -3.726
H -0.849 0.741 -3.891
H -2.354 0.254 -1.281
H -1.707 1.795 -1.814
H 0.590 0.868 -1.739
H -0.526 1.984 0.220
H -0.968 0.400 0.831
H 1.466 -0.183 1.050
H 1.890 1.343 0.303
H 0.771 2.530 2.222
H 3.222 2.197 2.102
H 3.061 0.653 2.917
H 3.698 2.416 4.555
H 2.300 3.381 4.086
H 2.232 0.645 5.401
H -0.046 2.494 4.604
H -0.211 0.944 5.432
H -0.706 0.745 3.001
H -0.755 -1.630 -0.633
H 0.984 -1.365 -0.717

Harmonic vibrations (cm^-1): 9, 22, 28, 37, 55, 63, 73, 85, 104, 129, 154, 159, 186, 193, 213, 218, 222, 241, 242, 262, 288, 313, 314, 332, 376, 384, 393, 433, 438, 445, 461, 466, 482, 515, 528, 547, 570, 617, 632, 668, 696, 708, 746, 794, 809, 817, 834, 842, 859, 881, 912, 928, 936, 945, 958, 974, 975, 993, 1014, 1022, 1040, 1049, 1063, 1071, 1081, 1091, 1099, 1109, 1115, 1119, 1131, 1153, 1158, 1175, 1184, 1190, 1210, 1218, 1235, 1239, 1260, 1267, 1271, 1280, 1285, 1300, 1310, 1318, 1324, 1326, 1330, 1348, 1350, 1363, 1365, 1371, 1385, 1388, 1394, 1398, 1402, 1409, 1411, 1416, 1424, 1427, 1432, 1465, 1481, 1486, 1488, 1493, 1493, 1498, 1499, 1504, 1510, 1510, 1516, 2999, 3002, 3006, 3008, 3011, 3013, 3017, 3028, 3028, 3033, 3036, 3039, 3042, 3051, 3056, 3062, 3068, 3077, 3085, 3091, 3095, 3102, 3106, 3109, 3111, 3115, 3120, 3121
Zero-point energy: 1150.8 kJ/mol
Entropy at 298.15 K (vibrations below 60 cm^-1 counted as 60): 680.3 J/(mol K)
Rotational constants (GHz): 0.497, 0.090, 0.082